# Geometry, calculated (isolated molecules, Å, at the energy minimum)

## NC(=O)CC(=O)NCc1ccc(N)cc1, C10H13N3O2

28
NC(=O)CC(=O)NCc1ccc(N)cc1
N -1.4979 -3.7173 -2.6941
C -1.9633 -3.8083 -1.4297
O -2.4940 -4.7999 -0.9662
C -1.8476 -2.5299 -0.6039
C -0.5343 -1.7927 -0.7589
O -0.0992 -1.4636 -1.8580
N 0.1194 -1.5272 0.3904
C 1.3521 -0.7505 0.4167
C 1.1213 0.7186 0.6441
C 0.6070 1.5207 -0.3770
C 0.3754 2.8716 -0.1717
C 0.6586 3.4625 1.0636
N 0.3783 4.8122 1.2848
C 1.1691 2.6645 2.0867
C 1.3952 1.3099 1.8732
H -1.4908 -4.5545 -3.2470
H -0.9238 -2.9256 -2.9419
H -2.0525 -2.8025 0.4275
H -2.6328 -1.8514 -0.9430
H -0.3367 -1.7410 1.2588
H 1.8378 -0.9196 -0.5419
H 1.9892 -1.1570 1.2010
H 0.3904 1.0757 -1.3395
H -0.0241 3.4798 -0.9733
H 0.3887 5.3781 0.4528
H 0.9246 5.2323 2.0179
H 1.3891 3.1056 3.0504
H 1.8010 0.7097 2.6783

Rotational constants (GHz): 1.773, 0.221, 0.213

## NC(=O)CNC(=O)CBr, C4H7BrN2O2

16
NC(=O)CNC(=O)CBr
N -0.0585 -1.0605 -2.0113
C -0.1755 -1.8681 -0.9341
O -0.7942 -2.9147 -0.9273
C 0.5541 -1.3625 0.3091
N -0.0217 -0.1433 0.8460
C 0.2979 1.0595 0.3517
O 1.0582 1.2236 -0.5959
C -0.3029 2.2981 0.9825
Br -1.4773 2.0169 2.4995
H -0.5471 -1.3125 -2.8507
H 0.4459 -0.1906 -1.9429
H 0.4905 -2.1404 1.0620
H 1.5982 -1.1658 0.0672
H -0.6936 -0.1955 1.5926
H -0.8814 2.8221 0.2297
H 0.5076 2.9338 1.3216

Rotational constants (GHz): 2.347, 0.480, 0.428

## NC(=O)CNC(=O)CC1CC1, C7H12N2O2

23
NC(=O)CNC(=O)CC1CC1
N -0.0164 -1.9448 2.2088
C -0.8082 -2.6076 1.3367
O -0.6637 -3.7771 1.0324
C -1.9304 -1.7573 0.7468
N -1.4355 -0.7447 -0.1667
C -0.9508 0.4396 0.2725
O -0.9015 0.7172 1.4653
C -0.4660 1.4000 -0.7883
C 0.9722 1.7747 -0.5397
C 2.0552 0.8665 -1.0448
C 1.8268 2.2074 -1.6923
H 0.7946 -2.4169 2.5640
H -0.1365 -0.9511 2.3371
H -2.4738 -1.2529 1.5446
H -2.5978 -2.4227 0.2092
H -1.3666 -0.9664 -1.1426
H -0.5713 0.9686 -1.7858
H -1.1032 2.2847 -0.7400
H 1.1479 2.2541 0.4120
H 2.9390 0.7401 -0.4395
H 1.7545 -0.0133 -1.5959
H 1.3743 2.2192 -2.6731
H 2.5572 2.9825 -1.5208

Rotational constants (GHz): 2.068, 0.569, 0.530

## NC(=O)CNC(=O)CCCO, C6H12N2O3

23
NC(=O)CNC(=O)CCCO
N 0.7827 2.8541 -2.0089
C 0.3450 1.6636 -1.5449
O -0.8369 1.4308 -1.3475
C 1.4203 0.5941 -1.3716
N 1.0528 -0.3522 -0.3521
C 0.9000 0.1576 0.9065
O 1.3403 1.2570 1.2007
C 0.2078 -0.7142 1.9326
C -0.6896 -1.8521 1.4510
C -1.9256 -1.4391 0.6559
O -1.6515 -1.1989 -0.7170
H 0.1119 3.5994 -2.0694
H 1.7510 3.0977 -1.9218
H 1.5264 0.0708 -2.3209
H 2.3725 1.0564 -1.1208
H 0.3788 -1.0526 -0.6283
H -0.3603 -0.0271 2.5601
H 1.0017 -1.1153 2.5662
H -0.1248 -2.5769 0.8595
H -1.0304 -2.3888 2.3389
H -2.6500 -2.2524 0.6887
H -2.3921 -0.5625 1.1136
H -1.5299 -0.2494 -0.8705

Rotational constants (GHz): 1.709, 0.810, 0.642

## NC(=O)CNC(=O)CCF, C5H9FN2O2

19
NC(=O)CNC(=O)CCF
N 2.6030 -0.6270 -0.8719
C 2.1738 -1.4044 0.1467
O 2.4893 -2.5697 0.2969
C 1.2433 -0.6937 1.1275
N -0.0266 -0.3167 0.5357
C -0.1651 0.8078 -0.1964
O 0.7714 1.5668 -0.4209
C -1.5471 1.0835 -0.7543
C -2.7083 0.7301 0.1440
F -2.8120 -0.6577 0.2740
H 3.1845 -1.0421 -1.5759
H 2.2809 0.3254 -0.9527
H 1.7267 0.2081 1.5017
H 1.0573 -1.3783 1.9482
H -0.8096 -0.9433 0.6110
H -1.6486 0.5464 -1.6991
H -1.5806 2.1478 -0.9799
H -2.5866 1.1370 1.1466
H -3.6459 1.0800 -0.2811

Rotational constants (GHz): 2.387, 0.726, 0.609

## NCC(=O)NCCC(=O)O, C5H10N2O3

20
NCC(=O)NCCC(=O)O
N 0.9639 -0.5962 2.5138
C 1.9879 -0.6797 1.4769
C 1.4113 -0.6311 0.0708
O 2.1270 -0.4249 -0.8988
N 0.0866 -0.8587 -0.0136
C -0.5950 -0.8270 -1.2861
C -0.9055 0.5900 -1.7376
C -1.8825 1.2685 -0.8216
O -2.4412 0.7557 0.1149
O -2.0865 2.5546 -1.1679
H 1.2846 -1.0205 3.3710
H 0.7418 0.3666 2.7248
H 2.4986 -1.6385 1.5615
H 2.7538 0.0958 1.5263
H -0.4257 -0.9365 0.8497
H -1.5130 -1.4022 -1.1934
H 0.0476 -1.2999 -2.0256
H -1.3308 0.5957 -2.7429
H 0.0084 1.1825 -1.7814
H -2.7312 2.9057 -0.5408

Rotational constants (GHz): 2.092, 0.755, 0.651